**Enthalpies of homolysis (calculated, gas phase, 298.15 K, machine-learned potential, ±0.6 kcal/mol)**

C=C(COC)COC=CBr

| bond | radicals formed | enthalpy of homolysis (kcal/mol) |
| --- | --- | --- |
| C-H | [CH]=C(COC)COC=CBr + hydrogen atom, [H] | 112.1 |
| C-H | C=C(COC)COC=[C]Br + hydrogen atom, [H] | 110.6 |
| C-H | C=C(COC)CO[C]=CBr + hydrogen atom, [H] | 106.5 |
| C-C | C=[C]COC + [CH2]OC=CBr | 98.9 |
| C-O | C=C(C[O])COC + [CH]=CBr | 98.2 |
| C-C | C=[C]COC=CBr + [CH2]OC | 96.9 |
| C-H | [CH2]OCC(=C)COC=CBr + hydrogen atom, [H] | 96.6 |
| C-H | C=C([CH]OC=CBr)COC + hydrogen atom, [H] | 84.4 |
| C-O | C=C(C[O])COC=CBr + methyl radical, [CH3] | 84.1 |
| C-H | C=C([CH]OC)COC=CBr + hydrogen atom, [H] | 83.2 |
| C-Br | [CH]=COCC(=C)COC + bromine atom, [Br] | 80.1 |
| C-O | [CH2]C(=C)COC=CBr + methoxy radical, C[O] | 72.5 |
| C-O | [CH2]C(=C)COC + [O]C=CBr | 48.2 |

C=C(COC)COC=COC(F)(F)F

| bond | radicals formed | enthalpy of homolysis (kcal/mol) |
| --- | --- | --- |
| C-F | C=C(COC)COC=CO[C](F)F + fluorine atom, [F] | 128.2 |
| C-H | [CH]=C(COC)COC=COC(F)(F)F + hydrogen atom, [H] | 112.5 |
| C-H | C=C(COC)COC=[C]OC(F)(F)F + hydrogen atom, [H] | 112.3 |
| C-H | C=C(COC)CO[C]=COC(F)(F)F + hydrogen atom, [H] | 108.9 |
| C-O | [CH]=COCC(=C)COC + [O]C(F)(F)F | 107.1 |
| C-O | C=C(C[O])COC + [CH]=COC(F)(F)F | 100.2 |
| C-C | C=[C]COC + [CH2]OC=COC(F)(F)F | 99.0 |
| C-C | C=[C]COC=COC(F)(F)F + [CH2]OC | 97.8 |
| C-H | [CH2]OCC(=C)COC=COC(F)(F)F + hydrogen atom, [H] | 96.2 |
| C-H | C=C([CH]OC=COC(F)(F)F)COC + hydrogen atom, [H] | 86.1 |
| C-O | C=C(C[O])COC=COC(F)(F)F + methyl radical, [CH3] | 84.1 |
| C-H | C=C([CH]OC)COC=COC(F)(F)F + hydrogen atom, [H] | 82.6 |
| C-O | [CH2]C(=C)COC=COC(F)(F)F + methoxy radical, C[O] | 73.6 |
| C-O | C=C(COC)COC=C[O] + F[C](F)F | 71.9 |
| C-O | [CH2]C(=C)COC + [O]C=COC(F)(F)F | 47.2 |

C=C(COC=CB(O)O)[N+](=O)[O-]

| bond | radicals formed | enthalpy of homolysis (kcal/mol) |
| --- | --- | --- |
| B-O | C=C(COC=C[B]O)[N+](=O)[O-] + hydroxyl radical, [OH] | 148.8 |
| C-B | [CH]=COCC(=C)[N+](=O)[O-] + O[B]O | 119.7 |
| O-H | C=C(COC=CB([O])O)[N+](=O)[O-] + hydrogen atom, [H] | 115.6 |
| C-H | [CH]=C(COC=CB(O)O)[N+](=O)[O-] + hydrogen atom, [H] | 115.2 |
| C-H | C=C(CO[C]=CB(O)O)[N+](=O)[O-] + hydrogen atom, [H] | 109.1 |
| C-H | C=C(COC=[C]B(O)O)[N+](=O)[O-] + hydrogen atom, [H] | 108.8 |
| C-C | C=[C][N+](=O)[O-] + [CH2]OC=CB(O)O | 104.1 |
| C-O | C=C(C[O])[N+](=O)[O-] + [CH]=CB(O)O | 101.1 |
| C-H | C=C([CH]OC=CB(O)O)[N+](=O)[O-] + hydrogen atom, [H] | 84.2 |
| C-N | C=[C]COC=CB(O)O + O=[N+][O-] | 69.8 |
| C-O | [CH2]C(=C)[N+](=O)[O-] + [O]C=CB(O)O | 48.1 |

C=C(COC=CB(O)O)c1ccc(OC)cc1

| bond | radicals formed | enthalpy of homolysis (kcal/mol) |
| --- | --- | --- |
| B-O | C=C(COC=C[B]O)c1ccc(OC)cc1 + hydroxyl radical, [OH] | 150.5 |
| C-B | [CH]=COCC(=C)c1ccc(OC)cc1 + O[B]O | 121.8 |
| C-C | C=[C]COC=CB(O)O + COc1cc[c]cc1 | 117.0 |
| O-H | C=C(COC=CB([O])O)c1ccc(OC)cc1 + hydrogen atom, [H] | 116.3 |
| C-H | C=C(COC=CB(O)O)c1c[c]c(OC)cc1 + hydrogen atom, [H] | 112.7 |
| C-H | [CH]=C(COC=CB(O)O)c1ccc(OC)cc1 + hydrogen atom, [H] | 112.4 |
| C-H | C=C(COC=CB(O)O)c1[c]cc(OC)cc1 + hydrogen atom, [H] | 111.4 |
| C-H | C=C(COC=[C]B(O)O)c1ccc(OC)cc1 + hydrogen atom, [H] | 110.3 |
| C-H | C=C(CO[C]=CB(O)O)c1ccc(OC)cc1 + hydrogen atom, [H] | 106.8 |
| C-O | C=C(C[O])c1ccc(OC)cc1 + [CH]=CB(O)O | 103.6 |
| C-O | C=C(COC=CB(O)O)c1cc[c]cc1 + methoxy radical, C[O] | 102.5 |
| C-H | [CH2]Oc1ccc(C(=C)COC=CB(O)O)cc1 + hydrogen atom, [H] | 97.6 |
| C-C | C=[C]c1ccc(OC)cc1 + [CH2]OC=CB(O)O | 91.9 |
| C-H | C=C([CH]OC=CB(O)O)c1ccc(OC)cc1 + hydrogen atom, [H] | 85.6 |
| C-O | C=C(COC=CB(O)O)c1ccc([O])cc1 + methyl radical, [CH3] | 63.9 |
| C-O | [CH2]C(=C)c1ccc(OC)cc1 + [O]C=CB(O)O | 50.2 |